Computed binding of pairs of molecules (isolated molecules, best geometry found, against the relaxed molecules far apart, ±0.4 kJ/mol)

pair                                      binding energy (kJ/mol)
CS[C@@H](Cl)CO with c1ccncc1 (pyridine)   37
[SiH4] with O=CC=O (glyoxal)              8
C=CC/C=N/N with CSC (dimethyl sulfide)    24
Sc1ccno1 with N#Cc1ccccc1 (benzonitrile)  31

24
CS[C@@H](Cl)CO and c1ccncc1, binding energy 37 kJ/mol
C -0.0698 -1.3278 -1.9998
S -1.7829 -0.8274 -1.7674
C -2.3356 -2.0435 -0.5733
Cl -2.2705 -3.7198 -1.2299
C -1.5955 -2.0387 0.7620
O -1.7931 -0.8391 1.4515
H -0.0220 -2.3848 -2.2507
H 0.5343 -1.1127 -1.1217
H 0.3033 -0.7461 -2.8396
H -3.3858 -1.8167 -0.4065
H -2.0038 -2.8473 1.3673
H -0.5367 -2.2549 0.5897
H -1.1772 -0.1721 1.0953
C 2.3765 2.7749 0.5499
C 1.3927 2.7408 -0.4298
C 0.3508 1.8325 -0.2954
N 0.2502 0.9853 0.7329
C 1.1990 1.0283 1.6724
C 2.2779 1.9015 1.6246
H 3.2011 3.4696 0.4783
H 1.4269 3.4031 -1.2818
H -0.4386 1.7687 -1.0331
H 1.0815 0.3332 2.4934
H 3.0171 1.8931 2.4116

11
[SiH4] and O=CC=O, binding energy 8 kJ/mol
Si -0.2571 2.1184 -1.1670
H -0.8351 3.4294 -1.5200
H 0.5502 2.2678 0.0562
H 0.5773 1.6384 -2.2790
H -1.3622 1.1747 -0.9142
O 0.8168 -0.7274 -0.2639
C 0.0730 -1.1320 0.5949
C 0.3702 -2.4110 1.3492
O -0.3857 -2.8278 2.1901
H -0.8551 -0.6143 0.8833
H 1.3079 -2.9162 1.0704

23
C=CC/C=N/N and CSC, binding energy 24 kJ/mol
C 2.7107 -1.6111 -3.0189
C 1.7339 -1.0602 -2.3005
C 1.3585 -1.4897 -0.9122
C 1.5721 -0.3900 0.0810
N 0.5913 0.0983 0.7329
N 0.8737 1.0683 1.6753
H 2.9462 -1.2594 -4.0127
H 3.2957 -2.4342 -2.6296
H 1.1657 -0.2347 -2.7153
H 1.9558 -2.3605 -0.6332
H 0.3062 -1.7731 -0.8699
H 2.5900 -0.0139 0.2209
H 1.7071 1.6052 1.4601
H 0.0644 1.6671 1.7803
C -2.4971 0.3364 2.4735
S -2.4642 1.9863 1.7519
C -2.5824 1.5155 0.0175
H -3.4415 -0.1549 2.2483
H -2.4026 0.4501 3.5505
H -1.6646 -0.2537 2.0961
H -2.5494 2.4287 -0.5720
H -1.7452 0.8746 -0.2515
H -3.5243 1.0046 -0.1724